Computed bond lengths and angles (gas phase, atoms numbered as in the SMILES, hydrogens last)

**O=C1O[C@@H](CO)C[C@@H]1C1CC1**

| bond | length (Å) |
| --- | --- |
| O1=C2 | 1.196 |
| C2-O3 | 1.359 |
| O3-C4 | 1.444 |
| C4-C5 | 1.513 |
| C5-O6 | 1.411 |
| C4-C7 | 1.524 |
| C7-C8 | 1.527 |
| C8-C9 | 1.516 |
| C9-C10 | 1.499 |
| C10-C11 | 1.505 |
| C8-C2 | 1.518 |
| C11-C9 | 1.506 |

| angle | value (degrees) |
| --- | --- |
| O1-C2-O3 | 121.8 |
| O1-C2-C8 | 128.5 |
| O3-C2-C8 | 109.7 |
| C2-O3-C4 | 110.9 |
| O3-C4-C5 | 107.2 |
| O3-C4-C7 | 104.9 |
| C5-C4-C7 | 115.3 |
| C4-C5-O6 | 112.1 |
| C4-C7-C8 | 102.9 |
| C7-C8-C9 | 112.7 |
| C7-C8-C2 | 102.2 |
| C9-C8-C2 | 110.8 |
| C8-C9-C10 | 121.7 |
| C8-C9-C11 | 121.8 |

**O=C1O[C@@H](CO)C[C@H]1C1CC1**

| bond | length (Å) |
| --- | --- |
| O1=C2 | 1.194 |
| C2-O3 | 1.362 |
| O3-C4 | 1.444 |
| C4-C5 | 1.513 |
| C5-O6 | 1.411 |
| C4-C7 | 1.522 |
| C7-C8 | 1.524 |
| C8-C9 | 1.498 |
| C9-C10 | 1.497 |
| C10-C11 | 1.504 |
| C8-C2 | 1.522 |
| C11-C9 | 1.504 |

| angle | value (degrees) |
| --- | --- |
| O1-C2-O3 | 122.0 |
| O1-C2-C8 | 128.6 |
| O3-C2-C8 | 109.3 |
| C2-O3-C4 | 110.7 |
| O3-C4-C5 | 107.1 |
| O3-C4-C7 | 105.0 |
| C5-C4-C7 | 115.6 |
| C4-C5-O6 | 112.0 |
| C4-C7-C8 | 102.7 |
| C7-C8-C9 | 116.2 |
| C7-C8-C2 | 102.2 |
| C9-C8-C2 | 113.2 |
| C8-C9-C10 | 119.5 |
| C8-C9-C11 | 118.9 |

**CO[C@@H]1C=CCC[C@@H]1S**

| bond | length (Å) |
| --- | --- |
| C1-O2 | 1.410 |
| O2-C3 | 1.423 |
| C3-C4 | 1.508 |
| C4=C5 | 1.335 |
| C5-C6 | 1.499 |
| C6-C7 | 1.527 |
| C7-C8 | 1.523 |
| C8-S9 | 1.813 |
| C8-C3 | 1.524 |

| angle | value (degrees) |
| --- | --- |
| C1-O2-C3 | 113.0 |
| O2-C3-C4 | 111.7 |
| O2-C3-C8 | 107.5 |
| C4-C3-C8 | 110.2 |
| C3-C4-C5 | 122.7 |
| C4-C5-C6 | 123.8 |
| C5-C6-C7 | 112.4 |
| C6-C7-C8 | 109.9 |
| C7-C8-S9 | 113.8 |
| C7-C8-C3 | 110.1 |
| S9-C8-C3 | 112.2 |

**CO[C@@H]1C=CCC[C@H]1S**

| bond | length (Å) |
| --- | --- |
| C1-O2 | 1.411 |
| O2-C3 | 1.420 |
| C3-C4 | 1.506 |
| C4=C5 | 1.334 |
| C5-C6 | 1.500 |
| C6-C7 | 1.525 |
| C7-C8 | 1.523 |
| C8-S9 | 1.815 |
| C8-C3 | 1.517 |

| angle | value (degrees) |
| --- | --- |
| C1-O2-C3 | 112.8 |
| O2-C3-C4 | 110.7 |
| O2-C3-C8 | 107.7 |
| C4-C3-C8 | 110.6 |
| C3-C4-C5 | 123.4 |
| C4-C5-C6 | 123.2 |
| C5-C6-C7 | 111.7 |
| C6-C7-C8 | 110.2 |
| C7-C8-S9 | 109.0 |
| C7-C8-C3 | 109.8 |
| S9-C8-C3 | 111.9 |